Calculated conformers (gas phase, atoms numbered as in the SMILES, hydrogens last, ±0.4 kJ/mol)

C=C[C@H](N/C=C\CC#N)SC:

conformer,shape,relative energy (kJ/mol)
1,C1-C2-C3-N4 17°; C2-C3-N4-C5 174°; C3-N4-C5-C6 -162°; C5-C6-C7-C8 50°; C2-C3-S10-C11 64°,0.0
2,C1-C2-C3-N4 -6°; C2-C3-N4-C5 -65°; C3-N4-C5-C6 164°; C5-C6-C7-C8 -53°; C2-C3-S10-C11 -171°,1.5
3,C1-C2-C3-N4 17°; C2-C3-N4-C5 67°; C3-N4-C5-C6 162°; C5-C6-C7-C8 57°; C2-C3-S10-C11 62°,3.7
4,C1-C2-C3-N4 -121°; C2-C3-N4-C5 173°; C3-N4-C5-C6 -160°; C5-C6-C7-C8 52°; C2-C3-S10-C11 64°,5.2
5,C1-C2-C3-N4 -120°; C2-C3-N4-C5 -61°; C3-N4-C5-C6 157°; C5-C6-C7-C8 -46°; C2-C3-S10-C11 -179°,6.0

C#C[C@H]1C[C@H]1/C=C\C=O:

conformer,shape,relative energy (kJ/mol)
1,C4-C5-C6-C7 -142°; C6-C7-C8-O9 180°,0.0
2,C4-C5-C6-C7 137°; C6-C7-C8-O9 179°,8.8

C#C[C@H]1C[C@@H]1/C=C/C=O:

conformer,shape,relative energy (kJ/mol)
1,C4-C5-C6-C7 4°; C6-C7-C8-O9 180°,0.0
2,C4-C5-C6-C7 -17°; C6-C7-C8-O9 179°,0.1
3,C4-C5-C6-C7 6°; C6-C7-C8-O9 2°,8.8
4,C4-C5-C6-C7 -1°; C6-C7-C8-O9 1°,8.8
5,C4-C5-C6-C7 -86°; C6-C7-C8-O9 -4°,10.4

C#C[C@H]1C[C@@H]1/C=C\C=O:

conformer,shape,relative energy (kJ/mol)
1,C4-C5-C6-C7 146°; C6-C7-C8-O9 -2°,0.0
2,C4-C5-C6-C7 -147°; C6-C7-C8-O9 -179°,6.6
3,C4-C5-C6-C7 50°; C6-C7-C8-O9 -179°,7.1
4,C4-C5-C6-C7 -34°; C6-C7-C8-O9 179°,11.8